**Bond dissociation enthalpies of C=CCC1NC1c1ccc(C#N)cc1, computed (isolated molecules, 298.15 K, machine-learned potential, ±0.03 eV)**

| bond | radicals formed | bond dissociation enthalpy (eV) |
| --- | --- | --- |
| C-C | [CH]=C + [CH2]C1NC1c1ccc(C#N)cc1 | 4.213 |
| C-C | [CH2]C=C + N#Cc1ccc(C2[CH]N2)cc1 | 3.579 |
| C-C | C=CCC1[CH]N1 + N#Cc1cc[c]cc1 | 4.828 |
| C-C | C=CCC1NC1c1cc[c]cc1 + [C]#N | 5.832 |
| C-H | [CH]=CCC1NC1c1ccc(C#N)cc1 + [H] | 4.824 |
| C-H | C=[C]CC1NC1c1ccc(C#N)cc1 + [H] | 4.665 |
| C-H | C=C[CH]C1NC1c1ccc(C#N)cc1 + [H] | 3.643 |
| C-H | C=CC[C]1NC1c1ccc(C#N)cc1 + [H] | 4.479 |
| N-H | C=CCC1[N]C1c1ccc(C#N)cc1 + [H] | 4.172 |
| C-H | C=CCC1N[C]1c1ccc(C#N)cc1 + [H] | 4.161 |
| C-H | C=CCC1NC1c1[c]cc(C#N)cc1 + [H] | 4.918 |
| C-H | C=CCC1NC1c1c[c]c(C#N)cc1 + [H] | 4.951 |